Computed bond strengths of COC(C)(O)OC(C)=O (isolated molecules, 298.15 K, ±0.5 kcal/mol)

bond: radicals formed | bond dissociation enthalpy (kcal/mol)
O-H: COC(C)([O])OC(C)=O + [H] (hydrogen atom) | 113.4
C-O: CO[C](C)OC(C)=O + [OH] (hydroxyl radical) | 105.8
C-H: [CH2]C(O)(OC)OC(C)=O + [H] (hydrogen atom) | 104.6
C-O: COC(C)([O])O + C[C]=O (acetyl radical) | 103.7
C-H: [CH2]C(=O)OC(C)(O)OC + [H] (hydrogen atom) | 98.5
C-H: [CH2]OC(C)(O)OC(C)=O + [H] (hydrogen atom) | 98.2
C-O: CO[C](C)O + CC([O])=O | 95.3
C-C: COC(C)(O)O[C]=O + [CH3] (methyl radical) | 94.1
C-O: C[O] (methoxy radical) + C[C](O)OC(C)=O | 92.5
C-C: CO[C](O)OC(C)=O + [CH3] (methyl radical) | 92.2
C-O: [CH3] (methyl radical) + CC(=O)OC(C)([O])O | 87.4